Reaction thermochemistry, calculated (isolated molecules, 298.15 K, ±0.03 eV)

reaction	type	ΔH (eV)	Gibbs energy of reaction (eV)
O=[N+]([O-])c1c[nH]nc1[SiH3] + O -> [SiH3]c1cc[nH]n1 + O[N+](=O)[O-]	reverse of the nitration of the aromatic ring with nitric acid	1.273	1.179
[SiH3]c1cc(Cl)[nH]n1 + Cl -> [SiH3]c1cc[nH]n1 + ClCl	reverse of the chlorination of the aromatic ring	1.123	1.107
O=[N+]([O-])c1cc([SiH3])n[nH]1 + O -> [SiH3]c1cc[nH]n1 + O[N+](=O)[O-]	reverse of the nitration of the aromatic ring with nitric acid	1.122	1.065
[SiH3]c1n[nH]cc1Cl + Cl -> [SiH3]c1cc[nH]n1 + ClCl	reverse of the chlorination of the aromatic ring	1.142	1.119
CC(N)C(=O)NCC1CC=CCC1 -> C=CCNC(=O)C(C)N + C=CC=C	reverse of the Diels-Alder reaction with 1,3-butadiene	1.767	1.115
C=CCN + CC(N)C(=O)O -> C=CCNC(=O)C(C)N + O	reverse of the hydrolysis of the C(=O)-N bond	-0.348	-0.282
CC(Br)CNC(=O)C(C)N -> C=CCNC(=O)C(C)N + Br	reverse of the addition of hydrogen bromide to the C=C bond	0.926	0.447
CC(O)CNC(=O)C(C)N -> C=CCNC(=O)C(C)N + O	reverse of the addition of water to the C=C bond	0.660	0.146
CC(N)C(=O)NCC(Br)CBr -> C=CCNC(=O)C(C)N + BrBr	reverse of the addition of bromine to the C=C bond	1.316	0.799
CC(Cl)CNC(=O)C(C)N -> C=CCNC(=O)C(C)N + Cl	reverse of the addition of hydrogen chloride to the C=C bond	0.856	0.379
CC(N)C(=O)NCCCBr -> C=CCNC(=O)C(C)N + Br	reverse of the addition of hydrogen bromide to the C=C bond	0.781	0.312
CCCNC(=O)C(C)N -> C=CCNC(=O)C(C)N + [H][H]	reverse of the hydrogenation of the C=C bond	1.346	0.971
NC(=O)c1csc(Cl)n1 -> N#Cc1csc(Cl)n1 + O	reverse of the addition of water to the C≡N bond	1.076	0.588
N#Cc1nc(Cl)sc1[N+](=O)[O-] + O -> N#Cc1csc(Cl)n1 + O[N+](=O)[O-]	reverse of the nitration of the aromatic ring with nitric acid	0.786	0.733
N#Cc1nc(Cl)sc1Cl + Cl -> N#Cc1csc(Cl)n1 + ClCl	reverse of the chlorination of the aromatic ring	1.002	0.985
C#N + Cc1csc(Cl)n1 -> N#Cc1csc(Cl)n1 + C	reverse of the exchange of groups with methane	-0.131	-0.103